## Reaction enthalpies from bond strengths, calculated (gas phase, 298.15 K, bond dissociation enthalpies in kcal/mol, machine-learned potential, ±0.5 kcal/mol)

NCN=CCF + hydrogen fluoride, F -> NF + CN=CCF: ΔH 54.4 kcal/mol
  broken: N-C in NCN=CCF 76.6, F-H in hydrogen fluoride, F 136.3
  formed: N-F in NF 69.7, C-H in CN=CCF 88.8

CC(C=O)[Si](C)(C)C + chlorine, ClCl -> hydrogen chloride, Cl + CC(Cl)(C=O)[Si](C)(C)C: ΔH -29.9 kcal/mol
  broken: H-C in CC(C=O)[Si](C)(C)C 88.9, Cl-Cl in chlorine, ClCl 57.8
  formed: H-Cl in hydrogen chloride, Cl 103.0, C-Cl in CC(Cl)(C=O)[Si](C)(C)C 73.6